Conformers of CO[C@@H]1SCc2cnncc2[C@@H]1/C(Br)=C/C1CCC1, calculated (isolated molecules, atoms numbered as in the SMILES, hydrogens last, ±0.004 eV):

conformer  shape                                                          ΔE (eV)
1          C1-O2-C3-S4 -72°; C11-C12-C13-Br14 158°; C13-C15-C16-C17 126°  0.000
2          C1-O2-C3-S4 -72°; C11-C12-C13-Br14 -47°; C13-C15-C16-C17 127°  0.047